Acidities, computed (gas phase, 298.15 K, machine-learned potential, ±0.5 kcal/mol):

**COC(C)(O)OC(C)=O**

ion formed: atom; deprotonation enthalpy (kcal/mol)
- [CH2-]C(=O)OC(C)(O)OC: C; 358.7

**COC(C)(O)P(C)C**

- COC(C)([O-])P(C)C: O; 354.9

**COC(C)(O)S**

- COC(C)(O)[S-]: S; 340.4

**COC(C)(O)S(C)(=O)=O**

- [CH2-]S(=O)(=O)C(C)(O)OC: C; 359.2

**COC(C)(O)S(C)=O**

- COC(C)([O-])S(C)=O: O; 343.9
- [CH2-]S(=O)C(C)(O)OC: C; 364.8

**COC(C)(O)[Si](C)(C)C**

- COC(C)([O-])[Si](C)(C)C: O; 360.6

**COC(C)(O)c1ccc(C#N)cc1**

- COC(C)([O-])c1ccc(C#N)cc1: O; 349.0